Relaxed molecules, calculated positions (Å). Atoms in no particular order

{"atoms": ["H", "C", "C", "C", "N", "H", "C", "H", "H", "H", "H", "C", "N"],
 "positions": [[1.268, 1.553, -0.216], [0.395, 0.03, 0.796], [-0.734, 0.208, -1.399], [0.553, -0.71, 1.907], [-2.031, -0.847, -3.371], [1.446, 1.634, 1.429], [-1.452, -0.383, -2.481], [0.107, -1.689, 1.974], [1.097, -0.337, 2.764], [-0.601, -1.563, -0.279], [-0.537, 1.268, -1.47], [-0.351, -0.513, -0.331], [0.84, 1.35, 0.675]]}

SMILES: C=C(N)/C=C/C#N

{"atoms": ["O", "C", "C", "H", "H", "C", "C", "C", "H", "H", "H", "H", "H", "C", "C", "H", "O", "H", "O", "C", "H", "H", "Cl"],
 "positions": [[-1.096, -0.45, 2.369], [-0.25, -0.704, -2.429], [2.464, 0.031, 0.51], [0.222, -1.145, 0.709], [-1.821, 2.568, 1.761], [-0.671, -0.638, -1.169], [-1.165, -1.021, -3.557], [-0.929, 0.634, 1.873], [3.399, 0.308, 0.048], [-0.404, 2.461, 2.795], [-1.942, 1.766, 3.354], [-2.186, -1.169, -3.219], [3.267, -0.197, 2.399], [2.366, -0.243, 1.809], [0.199, -0.319, 0.0], [-1.707, -0.831, -0.917], [-0.346, 0.831, 0.669], [-1.143, -0.253, -4.324], [1.475, 0.015, -0.433], [-1.312, 1.943, 2.489], [0.79, -0.528, -2.666], [1.448, -0.519, 2.304], [-0.656, -2.538, -4.37]]}

SMILES: C=CO[C@H](/C=C/CCl)OC(C)=O

{"atoms": ["C", "H", "C", "H", "H", "C", "H", "C", "H", "H", "C", "C", "H", "H", "C", "H", "C", "H", "H", "C", "C", "O", "C", "H", "H", "H", "C", "N", "H"],
 "positions": [[-0.596, -1.661, 1.742], [-3.215, 0.026, -1.336], [2.412, 1.058, 1.365], [-3.317, 0.671, 0.305], [1.784, -0.836, -1.938], [-2.716, 0.057, -0.37], [-1.971, -1.953, -0.492], [2.986, -0.19, 1.167], [-3.54, -1.803, 0.306], [0.819, 1.286, -2.871], [-2.551, -1.349, 0.208], [1.96, -0.305, -1.01], [-2.447, -0.923, 2.371], [0.421, 2.608, -1.789], [0.462, 1.521, -1.87], [2.588, 1.597, 2.285], [-0.98, 1.022, -1.815], [1.172, 2.6, 0.531], [3.21, -1.84, -0.191], [1.374, 0.949, -0.821], [2.761, -0.871, -0.027], [-1.67, 0.985, -2.82], [1.613, 1.624, 0.375], [0.016, -2.042, 0.933], [3.609, -0.631, 1.933], [-0.135, -1.579, 2.715], [-1.867, -1.312, 1.54], [-1.427, 0.677, -0.583], [-0.752, 0.612, 0.161]]}

SMILES: C=CCCNC(=O)Cc1ccccc1

{"atoms": ["C", "H", "C", "H", "H", "H", "C", "O", "C", "H", "O", "H", "O", "C", "H", "H", "H", "C", "H", "H", "C", "O", "H", "C", "H", "H"],
 "positions": [[0.909, -1.793, 0.354], [1.628, -2.56, 0.645], [-1.965, -0.481, 0.661], [2.119, 1.946, -1.025], [-0.166, -0.003, -1.438], [0.807, 3.133, -2.535], [0.631, 0.417, -0.816], [-2.162, -1.457, -0.023], [1.603, -0.699, -0.448], [1.015, -0.871, 2.292], [0.367, 2.456, -2.02], [-3.864, -0.8, -0.178], [-2.945, 0.408, 0.921], [-0.682, -0.045, 1.317], [-0.681, 1.811, 0.19], [-0.972, 0.432, 2.255], [2.047, -1.123, -1.351], [1.329, 1.485, -1.63], [2.424, -0.274, 0.141], [0.815, 1.459, 1.045], [0.015, 1.013, 0.444], [-4.159, 0.034, 0.247], [-0.308, -2.013, 2.127], [0.242, -1.229, 1.607], [0.156, -2.274, -0.269], [1.796, 1.028, -2.508]]}

SMILES: O=C(OO)[C@H]1CCC[C@H](CO)C1